## Computed bonds broken and formed (gas phase, 298.15 K, bond dissociation enthalpies in kcal/mol, from a machine-learned potential, ±0.5 kcal/mol)

FC1CSCN1 + methane, C → CC1CSCN1 + hydrogen fluoride, F
Broken: C-F in FC1CSCN1 113.1, C-H in methane, C 104.7
Formed: C-C in CC1CSCN1 85.6, F-H in hydrogen fluoride, F 136.3
ΔH = 217.8 - 221.9 = -4.1 kcal/mol

C#CCNC(=O)CCN + hydrogen fluoride, F → NCCF + C#CCNC=O
Broken: C-C in C#CCNC(=O)CCN 90.9, F-H in hydrogen fluoride, F 136.3
Formed: C-F in NCCF 113.9, C-H in C#CCNC=O 94.5
ΔH = 227.2 - 208.4 = 18.8 kcal/mol

O=C(O)c1oc(C2CC2)cc1CO + hydrogen chloride, Cl → O=C(O)c1oc(C2(Cl)CC2)cc1CO + hydrogen, [H][H]
Broken: C-H in O=C(O)c1oc(C2CC2)cc1CO 94.6, Cl-H in hydrogen chloride, Cl 103.0
Formed: C-Cl in O=C(O)c1oc(C2(Cl)CC2)cc1CO 76.2, H-H in hydrogen, [H][H] 104.1
ΔH = 197.6 - 180.3 = 17.3 kcal/mol

NCCOC(=O)c1cccc(CN)c1 + methane, C → COCCN + NCc1cccc(C=O)c1
Broken: O-C in NCCOC(=O)c1cccc(CN)c1 100.0, C-H in methane, C 104.7
Formed: O-C in COCCN 83.9, C-H in NCc1cccc(C=O)c1 90.8
ΔH = 204.7 - 174.7 = 30.0 kcal/mol